Vibrations, computed (gas phase, harmonic)

Nc1cc(CNc2c(O)cc(N)c(C(F)(F)F)c2S)ccn1, C13H13F3N4OS:

Harmonic vibrations (cm^-1): 15, 27, 42, 49, 69, 76, 116, 134, 164, 190, 210, 212, 235, 266, 282, 293, 301, 336, 347, 359, 380, 396, 404, 434, 442, 467, 481, 511, 519, 523, 556, 557, 565, 581, 593, 610, 627, 672, 688, 707, 743, 752, 761, 776, 813, 831, 847, 868, 892, 911, 954, 977, 984, 1004, 1019, 1054, 1070, 1080, 1119, 1145, 1150, 1179, 1203, 1214, 1224, 1256, 1292, 1306, 1317, 1328, 1342, 1356, 1373, 1384, 1461, 1478, 1497, 1507, 1524, 1529, 1617, 1624, 1643, 1665, 1667, 1677, 2770, 3022, 3096, 3173, 3175, 3195, 3197, 3516, 3583, 3609, 3653, 3701, 3735
Zero-point energy: 678 kJ/mol
Entropy at 298.15 K (vibrations below 60 cm^-1 counted as 60): 609.5 J/(mol K)
Rotational constants (GHz): 0.461, 0.168, 0.152

NCC[C@@H](O)[C@@H](O)S, C4H11NO2S:

Harmonic vibrations (cm^-1): 58, 96, 168, 182, 252, 271, 287, 306, 348, 386, 462, 484, 505, 643, 664, 742, 858, 865, 922, 932, 972, 1033, 1035, 1081, 1109, 1152, 1182, 1260, 1275, 1295, 1317, 1340, 1372, 1400, 1424, 1436, 1471, 1488, 1522, 1656, 2699, 2974, 3017, 3042, 3074, 3094, 3098, 3500, 3574, 3588, 3783
Zero-point energy: 423 kJ/mol
Entropy at 298.15 K (vibrations below 60 cm^-1 counted as 60): 399.7 J/(mol K)
Rotational constants (GHz): 2.903, 0.950, 0.864

NCC[C@@H](O)[C@H](O)S, C4H11NO2S:

Harmonic vibrations (cm^-1): 60, 87, 161, 188, 255, 276, 288, 309, 326, 384, 440, 481, 513, 663, 750, 774, 840, 866, 918, 936, 974, 999, 1037, 1083, 1110, 1152, 1175, 1254, 1277, 1295, 1317, 1345, 1375, 1395, 1425, 1436, 1478, 1495, 1522, 1656, 2701, 3008, 3016, 3040, 3073, 3092, 3100, 3502, 3540, 3590, 3771
Zero-point energy: 423 kJ/mol
Entropy at 298.15 K (vibrations below 60 cm^-1 counted as 60): 400.3 J/(mol K)
Rotational constants (GHz): 3.559, 0.844, 0.809